Computed bond strengths (isolated molecules, 298.15 K, ±2 kJ/mol):

NC(=O)CC#CC1CO1:

| bond | radicals formed | bond dissociation enthalpy (kJ/mol) |
| --- | --- | --- |
| C-C | [C]#CCC(N)=O + [CH]1CO1 | 540.2 |
| C-C | [CH2]C(N)=O + [C]#CC1CO1 | 514.6 |
| N-H | [NH]C(=O)CC#CC1CO1 + [H] (hydrogen atom) | 481.7 |
| C-H | NC(=O)CC#CC1[CH]O1 + [H] (hydrogen atom) | 435.2 |
| C-N | [NH2] (amino radical) + O=[C]CC#CC1CO1 | 429.1 |
| C-H | NC(=O)CC#C[C]1CO1 + [H] (hydrogen atom) | 409.0 |
| C-H | NC(=O)[CH]C#CC1CO1 + [H] (hydrogen atom) | 360.2 |
| C-C | N[C]=O + [CH2]C#CC1CO1 | 319.7 |

COC(=O)C1CN(C(C)=O)CCO1:

| bond | radicals formed | bond dissociation enthalpy (kJ/mol) |
| --- | --- | --- |
| C-H | [CH2]C(=O)N1CCOC(C(=O)OC)C1 + [H] (hydrogen atom) | 414.7 |
| C-O | C[O] (methoxy radical) + CC(=O)N1CCOC([C]=O)C1 | 413.3 |
| C-H | [CH2]OC(=O)C1CN(C(C)=O)CCO1 + [H] (hydrogen atom) | 413.0 |
| C-H | COC(=O)C1CN(C(C)=O)C[CH]O1 + [H] (hydrogen atom) | 409.9 |
| C-H | COC(=O)C1CN(C(C)=O)[CH]CO1 + [H] (hydrogen atom) | 391.2 |
| C-H | COC(=O)C1[CH]N(C(C)=O)CCO1 + [H] (hydrogen atom) | 390.5 |
| C-N | COC(=O)C1C[N]CCO1 + C[C]=O (acetyl radical) | 378.5 |
| C-C | CO[C]=O + CC(=O)N1C[CH]OCC1 | 371.1 |
| C-O | [CH3] (methyl radical) + CC(=O)N1CCOC(C([O])=O)C1 | 366.5 |
| C-H | COC(=O)[C]1CN(C(C)=O)CCO1 + [H] (hydrogen atom) | 365.6 |
| C-C | COC(=O)C1CN([C]=O)CCO1 + [CH3] (methyl radical) | 363.8 |

NC(=O)c1cccc(CO)c1C(=O)O:

| bond | radicals formed | bond dissociation enthalpy (kJ/mol) |
| --- | --- | --- |
| C-H | NC(=O)c1cc[c]c(CO)c1C(=O)O + [H] (hydrogen atom) | 471.2 |
| C-H | NC(=O)c1c[c]cc(CO)c1C(=O)O + [H] (hydrogen atom) | 470.9 |
| N-H | [NH]C(=O)c1cccc(CO)c1C(=O)O + [H] (hydrogen atom) | 466.6 |
| C-H | NC(=O)c1[c]ccc(CO)c1C(=O)O + [H] (hydrogen atom) | 466.2 |
| O-H | NC(=O)c1cccc(CO)c1C([O])=O + [H] (hydrogen atom) | 464.3 |
| C-O | NC(=O)c1cccc(CO)c1[C]=O + [OH] (hydroxyl radical) | 448.6 |
| O-H | NC(=O)c1cccc(C[O])c1C(=O)O + [H] (hydrogen atom) | 445.2 |
| C-C | NC(=O)c1[c]c(CO)ccc1 + O=[C]O | 427.2 |
| C-C | NC(=O)c1ccc[c]c1C(=O)O + [CH2]O | 422.5 |
| C-N | [NH2] (amino radical) + O=[C]c1cccc(CO)c1C(=O)O | 411.4 |
| C-C | N[C]=O + O=C(O)c1[c]cccc1CO | 407.1 |
| C-H | NC(=O)c1cccc([CH]O)c1C(=O)O + [H] (hydrogen atom) | 359.4 |
| C-O | [CH2]c1cccc(C(N)=O)c1C(=O)O + [OH] (hydroxyl radical) | 354.3 |

Cc1ccc(-c2ccc(OC(F)(F)F)o2)cc1:

| bond | radicals formed | bond dissociation enthalpy (kJ/mol) |
| --- | --- | --- |
| C-C | Cc1cc[c]cc1 + FC(F)(F)Oc1cc[c]o1 | 539.5 |
| C-F | Cc1ccc(-c2ccc(O[C](F)F)o2)cc1 + [F] (fluorine atom) | 535.8 |
| C-H | Cc1ccc(-c2c[c]c(OC(F)(F)F)o2)cc1 + [H] (hydrogen atom) | 508.5 |
| C-H | Cc1ccc(-c2[c]cc(OC(F)(F)F)o2)cc1 + [H] (hydrogen atom) | 501.6 |
| C-O | Cc1ccc(-c2cc[c]o2)cc1 + [O]C(F)(F)F | 484.0 |
| C-H | Cc1[c]cc(-c2ccc(OC(F)(F)F)o2)cc1 + [H] (hydrogen atom) | 472.1 |
| C-H | Cc1c[c]c(-c2ccc(OC(F)(F)F)o2)cc1 + [H] (hydrogen atom) | 471.4 |
| C-C | [CH3] (methyl radical) + FC(F)(F)Oc1ccc(-c2cc[c]cc2)o1 | 434.2 |
| C-H | [CH2]c1ccc(-c2ccc(OC(F)(F)F)o2)cc1 + [H] (hydrogen atom) | 368.3 |
| C-O | Cc1ccc(-c2ccc([O])o2)cc1 + F[C](F)F | 231.6 |

CC(=O)N1CCC(C(=O)O)C1:

| bond | radicals formed | bond dissociation enthalpy (kJ/mol) |
| --- | --- | --- |
| O-H | CC(=O)N1CCC(C([O])=O)C1 + [H] (hydrogen atom) | 460.5 |
| C-O | CC(=O)N1CCC([C]=O)C1 + [OH] (hydroxyl radical) | 459.0 |
| C-H | CC(=O)N1C[CH]C(C(=O)O)C1 + [H] (hydrogen atom) | 415.9 |
| C-H | [CH2]C(=O)N1CCC(C(=O)O)C1 + [H] (hydrogen atom) | 414.1 |
| C-H | CC(=O)N1[CH]CC(C(=O)O)C1 + [H] (hydrogen atom) | 383.3 |
| C-H | CC(=O)N1CC[C](C(=O)O)C1 + [H] (hydrogen atom) | 382.0 |
| C-C | CC(=O)N1C[CH]CC1 + O=[C]O | 381.0 |
| C-H | CC(=O)N1[CH]C(C(=O)O)CC1 + [H] (hydrogen atom) | 378.9 |
| C-N | C[C]=O (acetyl radical) + O=C(O)C1CC[N]C1 | 377.0 |
| C-C | [CH3] (methyl radical) + O=[C]N1CCC(C(=O)O)C1 | 368.9 |

CC(C)c1cc2ccccc2o1:

| bond | radicals formed | bond dissociation enthalpy (kJ/mol) |
| --- | --- | --- |
| C-H | CC(C)c1[c]c2ccccc2o1 + [H] (hydrogen atom) | 502.1 |
| C-H | CC(C)c1cc2ccc[c]c2o1 + [H] (hydrogen atom) | 480.4 |
| C-H | CC(C)c1cc2[c]cccc2o1 + [H] (hydrogen atom) | 473.8 |
| C-H | CC(C)c1cc2c[c]ccc2o1 + [H] (hydrogen atom) | 473.3 |
| C-H | CC(C)c1cc2cc[c]cc2o1 + [H] (hydrogen atom) | 471.7 |
| C-C | C[CH]C (isopropyl radical) + [c]1cc2ccccc2o1 | 464.0 |
| C-H | [CH2]C(C)c1cc2ccccc2o1 + [H] (hydrogen atom) | 429.7 |
| C-H | C[C](C)c1cc2ccccc2o1 + [H] (hydrogen atom) | 343.4 |
| C-C | [CH3] (methyl radical) + C[CH]c1cc2ccccc2o1 | 306.9 |